Computed conformers (gas phase, atoms numbered as in the SMILES, hydrogens last, machine-learned potential, ±0.004 eV):

O=C(N[C@@H]1N[C@@H]2NCC[C@H]2O1)c1ccnnc1

conformer  shape                                                                                energy above the lowest (eV)
1          O1-C2-N3-C4 2°; C2-N3-C4-N5 -159°; O1-C2-C12-C13 -19°                                0.000
2          O1-C2-N3-C4 -2°; C2-N3-C4-N5 -153°; O1-C2-C12-C13 18°                                0.006
3          O1-C2-N3-C4 -9°; C2-N3-C4-N5 60°; O1-C2-C12-C13 22°; hydrogen bond N5-H···O1 2.22 Å  0.022
4          O1-C2-N3-C4 -3°; C2-N3-C4-N5 -148°; O1-C2-C12-C13 -154°                              0.032
5          O1-C2-N3-C4 -5°; C2-N3-C4-N5 -85°; O1-C2-C12-C13 17°                                 0.066

O=C(N[C@@H]1N[C@H]2NCC[C@H]2O1)c1ccnnc1

conformer  shape                                                                                  energy above the lowest (eV)
1          O1-C2-N3-C4 9°; C2-N3-C4-N5 -63°; O1-C2-C12-C13 -18°                                   0.000
2          O1-C2-N3-C4 8°; C2-N3-C4-N5 -155°; O1-C2-C12-C13 -21°                                  0.022
3          O1-C2-N3-C4 10°; C2-N3-C4-N5 -116°; O1-C2-C12-C13 156°                                 0.045
4          O1-C2-N3-C4 8°; C2-N3-C4-N5 -152°; O1-C2-C12-C13 156°                                  0.048
5          O1-C2-N3-C4 -12°; C2-N3-C4-N5 56°; O1-C2-C12-C13 154°; hydrogen bond N5-H···O1 2.13 Å  0.050